## Enthalpies of isomers (calculated, isolated molecules, 298.15 K)

### C11H13N6O3P (±4 kJ/mol)

isomer: relative enthalpy (kJ/mol)
COC(=O)c1cc(/N=N/C[P@](C)c2nnco2)cc(N)n1: 140.2
CC(=O)Nc1nnc(OC(=O)c2c[nH]cn2)nc1P(C)C: 0.0

### C9H11NO2S (±1 kJ/mol)

CS(=O)(=O)C/C=C\c1ccncc1: 7.5
CS(=O)(=O)C/C=C/c1ccncc1: 0.0

### C7H8O2 (±0.8 kJ/mol)

C#CCC(=O)/C=C\CO: 3.0
C#CCC(=O)/C=C/CO: 0.0

### C14H20ClNO4S (±1.3 kJ/mol)

CC(=O)N[C@H]1CC[C@]2(Cl)CSC[C@H](C(=O)O[C@H]3CO3)C[C@H]12: 13.9
CC(=O)N[C@H]1CC[C@]2(Cl)CSC[C@@H](C(=O)O[C@@H]3CO3)C[C@@H]12: 10.0
CC(=O)N[C@H]1CC[C@]2(Cl)CSC[C@H](C(=O)O[C@@H]3CO3)C[C@@H]12: 4.1
CC(=O)N[C@H]1CC[C@]2(Cl)CSC[C@H](C(=O)O[C@H]3CO3)C[C@@H]12: 0.0